**Calculated conformers of CC(=O)CC(O)(O)Cc1ccc(Cl)cc1 (isolated molecules, atoms numbered as in the SMILES, hydrogens last, ±0.1 kcal/mol)**

conformer,shape,ΔE (kcal/mol)
1,C1-C2-C4-C5 122°; C2-C4-C5-O6 -58°; C4-C5-O6-H21 175°; C4-C5-O7-H22 -42°; C4-C5-C8-C9 174°; hydrogen bond O7-H···O3 1.93 Å,0.00
2,C1-C2-C4-C5 127°; C2-C4-C5-O6 61°; C4-C5-O6-H21 -39°; C4-C5-O7-H22 164°; C4-C5-C8-C9 -54°; hydrogen bond O6-H···O3 1.89 Å,0.16
3,C1-C2-C4-C5 125°; C2-C4-C5-O6 -59°; C4-C5-O6-H21 158°; C4-C5-O7-H22 -39°; C4-C5-C8-C9 54°; hydrogen bond O7-H···O3 1.90 Å,0.76
4,C1-C2-C4-C5 177°; C2-C4-C5-O6 62°; C4-C5-O6-H21 -58°; C4-C5-O7-H22 64°; C4-C5-C8-C9 -52°; hydrogen bond O6-H···O3 2.12 Å; hydrogen bond O7-H···O3 2.21 Å,1.23